**Computed geometry (gas phase, Å, at the energy minimum)**

22
C5H13N3O
H -1.106 1.877 0.909
H -0.031 -2.331 -0.420
H -0.713 1.465 -1.472
N 0.815 -0.814 1.580
H 3.144 -0.690 0.844
H 0.840 -1.795 1.826
C 0.976 0.793 -0.234
H -0.138 -0.478 1.678
C 0.365 -1.402 -0.827
H 1.602 1.031 -1.094
N 2.594 -1.149 0.129
H -2.989 1.754 -0.667
O -0.716 -0.536 -1.168
C 1.232 -0.659 0.197
C -0.484 0.769 -0.655
N -1.356 0.991 0.487
H 1.183 1.497 0.569
H -3.037 0.030 -0.275
H 0.942 -1.628 -1.729
C -2.764 1.009 0.107
H -3.372 1.220 0.984
H 3.011 -0.953 -0.771
SMILES: CN[C@H]1CC(N)(N)CO1